**Computed enthalpies of isomers (gas phase, 298.15 K)**

C10H12O4 (±0.01 eV)

| isomer | ΔH relative to the lowest isomer listed (eV) |
| --- | --- |
| COC[C@@H]1COC(=O)[C@@H]1c1ccco1 | 0.007 |
| COC[C@@H]1COC(=O)[C@H]1c1ccco1 | 0.000 |

C5H5BrN2O2 (±0.02 eV)

| isomer | ΔH relative to the lowest isomer listed (eV) |
| --- | --- |
| CC(=O)Nc1cc(Br)no1 | 0.987 |
| CC(=O)Nc1coc(Br)n1 | 0.000 |

C17H18F2N4O (±0.015 eV)

| isomer | ΔH relative to the lowest isomer listed (eV) |
| --- | --- |
| C#Cc1nnn([C@@](O)(C(F)F)[C@H]2CCCc3c(CC)cccc32)n1 | 0.061 |
| C#Cc1nnn([C@@](O)(C(F)F)[C@@H]2CCCc3c(CC)cccc32)n1 | 0.000 |

C10H17NO3 (±0.01 eV)

| isomer | ΔH relative to the lowest isomer listed (eV) |
| --- | --- |
| CC(=O)N[C@@H]1C[C@H](C(C)(C)C)OC1=O | 0.000 |
| CC(=O)N[C@@H]1C[C@@H](C(C)(C)C)OC1=O | 0.045 |

C13H23N3O6S (±0.04 eV)

| isomer | ΔH relative to the lowest isomer listed (eV) |
| --- | --- |
| CCO[C@@]1(C(=O)O/C=N\O)C[C@@H]2CC[C@H](CN)[C@@H]2[C@@H]1S(N)(=O)=O | 0.000 |
| COC(=O)CO[C@@H]1C[C@@H]([C@H](O)[C@H]2CNCN2)SCC[C@@H]1[N+](=O)[O-] | 1.205 |

C10H15N (±0.02 eV)

| isomer | ΔH relative to the lowest isomer listed (eV) |
| --- | --- |
| C#CC1CCN(C2CC2)CC1 | 0.162 |
| C#CN1CCC(C2CC2)CC1 | 0.277 |
| C#C[C@@H]1CCC[C@H](C2CC2)N1 | 0.000 |